# Calculated conformers (isolated molecules, atoms numbered as in the SMILES, hydrogens last, machine-learned potential, ±0.4 kJ/mol)

## C#CCCC(=O)N(C)CC#C

conformer	shape	energy above the lowest (kJ/mol)
1	C2-C3-C4-C5 180°; C3-C4-C5-O6 0°; C4-C5-N7-C8 -11°; C5-N7-C9-C10 101°	0.00
2	C2-C3-C4-C5 179°; C3-C4-C5-O6 0°; C4-C5-N7-C8 -171°; C5-N7-C9-C10 -82°	0.42
3	C2-C3-C4-C5 69°; C3-C4-C5-O6 72°; C4-C5-N7-C8 -174°; C5-N7-C9-C10 -87°	4.27
4	C2-C3-C4-C5 -69°; C3-C4-C5-O6 -70°; C4-C5-N7-C8 0°; C5-N7-C9-C10 -116°	4.75
5	C2-C3-C4-C5 75°; C3-C4-C5-O6 11°; C4-C5-N7-C8 -170°; C5-N7-C9-C10 -78°	5.50

## C#CCCC(=O)N(C)CC(C)(C)C

conformer	shape	energy above the lowest (kJ/mol)
1	C2-C3-C4-C5 -180°; C3-C4-C5-O6 -1°; C4-C5-N7-C8 -11°; C5-N7-C9-C10 -100°; N7-C9-C10-C11 -179°	0.00
2	C2-C3-C4-C5 179°; C3-C4-C5-O6 -4°; C4-C5-N7-C8 173°; C5-N7-C9-C10 -104°; N7-C9-C10-C11 61°	2.56
3	C2-C3-C4-C5 71°; C3-C4-C5-O6 25°; C4-C5-N7-C8 -5°; C5-N7-C9-C10 -98°; N7-C9-C10-C11 60°	3.01
4	C2-C3-C4-C5 -73°; C3-C4-C5-O6 -14°; C4-C5-N7-C8 -9°; C5-N7-C9-C10 -99°; N7-C9-C10-C11 62°	4.87

## C#CCCC(=O)N(C)CCN

conformer	shape	energy above the lowest (kJ/mol)
1	C2-C3-C4-C5 178°; C3-C4-C5-O6 0°; C4-C5-N7-C8 -16°; C5-N7-C9-C10 92°; N7-C9-C10-N11 -48°	0.00
2	C2-C3-C4-C5 65°; C3-C4-C5-O6 63°; C4-C5-N7-C8 4°; C5-N7-C9-C10 -100°; N7-C9-C10-N11 60°	1.03
3	C2-C3-C4-C5 -179°; C3-C4-C5-O6 -5°; C4-C5-N7-C8 0°; C5-N7-C9-C10 -90°; N7-C9-C10-N11 -180°	5.33
4	C2-C3-C4-C5 180°; C3-C4-C5-O6 -91°; C4-C5-N7-C8 -16°; C5-N7-C9-C10 93°; N7-C9-C10-N11 -46°	5.60
5	C2-C3-C4-C5 -180°; C3-C4-C5-O6 -3°; C4-C5-N7-C8 -178°; C5-N7-C9-C10 -90°; N7-C9-C10-N11 -180°	6.38

## C#CCCC(=O)N(C)CCOC

conformer	shape	energy above the lowest (kJ/mol)
1	C2-C3-C4-C5 180°; C3-C4-C5-O6 2°; C4-C5-N7-C8 -177°; C5-N7-C9-C10 -93°; N7-C9-C10-O11 65°	0.00
2	C2-C3-C4-C5 73°; C3-C4-C5-O6 18°; C4-C5-N7-C8 7°; C5-N7-C9-C10 -82°; N7-C9-C10-O11 -64°	1.54
3	C2-C3-C4-C5 180°; C3-C4-C5-O6 -1°; C4-C5-N7-C8 -179°; C5-N7-C9-C10 -88°; N7-C9-C10-O11 -66°	3.31
4	C2-C3-C4-C5 -180°; C3-C4-C5-O6 2°; C4-C5-N7-C8 -179°; C5-N7-C9-C10 -93°; N7-C9-C10-O11 64°	5.13
5	C2-C3-C4-C5 72°; C3-C4-C5-O6 16°; C4-C5-N7-C8 7°; C5-N7-C9-C10 -105°; N7-C9-C10-O11 50°	5.26

## C#CCCC(=O)N(C)CF

conformer	shape	energy above the lowest (kJ/mol)
1	C2-C3-C4-C5 180°; C3-C4-C5-O6 -1°; C4-C5-N7-C8 -174°; C5-N7-C9-F10 -82°	0.00
2	C2-C3-C4-C5 -70°; C3-C4-C5-O6 -74°; C4-C5-N7-C8 173°; C5-N7-C9-F10 86°	3.94
3	C2-C3-C4-C5 -73°; C3-C4-C5-O6 -11°; C4-C5-N7-C8 -174°; C5-N7-C9-F10 -83°	5.51
4	C2-C3-C4-C5 -179°; C3-C4-C5-O6 94°; C4-C5-N7-C8 -176°; C5-N7-C9-F10 -82°	7.28
5	C2-C3-C4-C5 55°; C3-C4-C5-O6 -105°; C4-C5-N7-C8 178°; C5-N7-C9-F10 80°	12.07

## C#CCCC(=O)N(C)C[Si](C)(C)C

conformer	shape	energy above the lowest (kJ/mol)
1	C2-C3-C4-C5 -180°; C3-C4-C5-O6 2°; C4-C5-N7-C8 6°; C5-N7-C9-Si10 94°; N7-C9-Si10-C11 179°	0.00
2	C2-C3-C4-C5 68°; C3-C4-C5-O6 72°; C4-C5-N7-C8 -1°; C5-N7-C9-Si10 -91°; N7-C9-Si10-C11 60°	0.08
3	C2-C3-C4-C5 179°; C3-C4-C5-O6 4°; C4-C5-N7-C8 5°; C5-N7-C9-Si10 -91°; N7-C9-Si10-C11 -73°	1.21
4	C2-C3-C4-C5 71°; C3-C4-C5-O6 19°; C4-C5-N7-C8 -10°; C5-N7-C9-Si10 -91°; N7-C9-Si10-C11 -178°	3.25
5	C2-C3-C4-C5 -179°; C3-C4-C5-O6 0°; C4-C5-N7-C8 -178°; C5-N7-C9-Si10 -95°; N7-C9-Si10-C11 42°	3.53